# Bonds broken and formed (calculated, gas phase, 298.15 K, bond dissociation enthalpies in kJ/mol, machine-learned potential, ±3 kJ/mol)

COC(=O)c1ncccc1Cc1ccccc1 + O (water) -> Oc1ncccc1Cc1ccccc1 + COC=O (methyl formate); broken C-C in COC(=O)c1ncccc1Cc1ccccc1 413.0, O-H in O (water) 496.4; formed C-O in Oc1ncccc1Cc1ccccc1 479.9, C-H in COC=O (methyl formate) 415.9; ΔH 909.4 - 895.8 = 13.6 kJ/mol